Isomers (calculated, isolated molecules, 298.15 K):

C10H19NS (±0.9 kJ/mol):

| isomer | relative enthalpy (kJ/mol) |
| --- | --- |
| C1CC[C@@H]2CCCCS[C@@H]2NC1 | 1.3 |
| C1CC[C@@H]2CCCCS[C@H]2NC1 | 0.0 |

C11H15F2NO2 (±1.1 kJ/mol):

| isomer | relative enthalpy (kJ/mol) |
| --- | --- |
| C#C[C@@H]1C[C@@H](C(F)(F)OCC(N)=O)C[C@@H]1C | 4.2 |
| C#C[C@@H]1C[C@@H](C(F)(F)OCC(N)=O)C[C@H]1C | 2.1 |
| C#C[C@@H]1C[C@H](C(F)(F)OCC(N)=O)C[C@H]1C | 0.7 |
| C#C[C@@H]1C[C@H](C(F)(F)OCC(N)=O)C[C@@H]1C | 0.0 |

C21H37NO (±4 kJ/mol):

| isomer | relative enthalpy (kJ/mol) |
| --- | --- |
| C1CC[C@@H]2COC[C@@H]2C[C@H](CCC[C@]23CCCC[C@@H]2CCN3)C1 | 31.9 |
| NC[C@@]1(CC(=O)C2CCCC2)CCC[C@@H]2CCCCC[C@H]2CC1 | 0.0 |

C8H14OS2 (±2 kJ/mol):

| isomer | relative enthalpy (kJ/mol) |
| --- | --- |
| C=C[C@@H](SC)S/C=C/COC | 152.9 |
| C=CCCSSCCC(C)=O | 0.0 |

C8H15N (±1.7 kJ/mol):

| isomer | relative enthalpy (kJ/mol) |
| --- | --- |
| CN(C)/C=C/C1CCC1 | 46.9 |
| C=CCN/C=C/C(C)C | 3.5 |
| C=C[C@@H](C)N/C=C\CC | 2.2 |
| C=C[C@@H](CC)N/C=C\C | 1.1 |
| C=CN[C@@H](C=C)C(C)C | 0.0 |

C8H16N2O3 (±2 kJ/mol):

| isomer | relative enthalpy (kJ/mol) |
| --- | --- |
| C[C@@H]1CCCCC[C@]1(NO)[N+](=O)[O-] | 381.5 |
| NN[C@@H]1CCCC[C@@](O)(C(=O)O)C1 | 46.5 |
| CCO[C@@H]1CCN(C(=O)OC)[C@@H]1N | 0.0 |

C18H30N2O2S (±1.4 kJ/mol):

| isomer | relative enthalpy (kJ/mol) |
| --- | --- |
| C[C@@H]([C@@H]1CCNC1)[C@@]12CC[C@H]1S[C@@H](OCC/C=N/O)[C@H]1CC[C@@H]12 | 39.7 |
| C[C@@H]([C@@H]1CCNC1)[C@]12CC[C@@H]1S[C@H](OCC/C=N/O)[C@@H]1CC[C@H]12 | 35.4 |
| C[C@@H]([C@H]1CCNC1)[C@@]12CC[C@H]1S[C@@H](OCC/C=N/O)[C@@H]1CC[C@H]12 | 23.5 |
| C[C@@H]([C@@H]1CCNC1)[C@]12CC[C@@H]1S[C@H](OCC/C=N/O)[C@H]1CC[C@H]12 | 0.0 |

C9H15N5O3 (±3 kJ/mol):

| isomer | relative enthalpy (kJ/mol) |
| --- | --- |
| Cc1noc(N[C@@H]([C@H]2CCCCN2)[N+](=O)[O-])n1 | 116.4 |
| CO[C@@H]1C[C@H](NC(=O)Nc2cnon2)CCN1 | 0.0 |